# Calculated bond dissociation enthalpies (gas phase, 298.15 K, some bonds left out, ±2 kJ/mol)

## CC(=O)OC1CCCC(Br)N1

bond: radicals formed | bond dissociation enthalpy (kJ/mol)
- C-Br: CC(=O)OC1CCC[CH]N1 + [Br] (bromine atom) | 291
- C-O: CC([O])=O + BrC1CCC[CH]N1 | 373
- C-C: [CH3] (methyl radical) + O=[C]OC1CCCC(Br)N1 | 398
- C-H: CC(=O)OC1CCC[C](Br)N1 + [H] (hydrogen atom) | 403
- C-H: CC(=O)O[C]1CCCC(Br)N1 + [H] (hydrogen atom) | 414
- C-H: CC(=O)OC1C[CH]CC(Br)N1 + [H] (hydrogen atom) | 421
- C-O: C[C]=O (acetyl radical) + [O]C1CCCC(Br)N1 | 423
- C-H: [CH2]C(=O)OC1CCCC(Br)N1 + [H] (hydrogen atom) | 423
- C-H: CC(=O)OC1[CH]CCC(Br)N1 + [H] (hydrogen atom) | 424
- N-H: CC(=O)OC1CCCC(Br)[N]1 + [H] (hydrogen atom) | 433

## CC(=O)OC1CCCC(C#N)N1

- C-H: CC(=O)OC1CCC[C](C#N)N1 + [H] (hydrogen atom) | 349
- C-O: CC([O])=O + N#CC1CCC[CH]N1 | 366
- C-C: [CH3] (methyl radical) + N#CC1CCCC(O[C]=O)N1 | 386
- C-H: CC(=O)O[C]1CCCC(C#N)N1 + [H] (hydrogen atom) | 399
- C-H: CC(=O)OC1C[CH]CC(C#N)N1 + [H] (hydrogen atom) | 412
- C-H: [CH2]C(=O)OC1CCCC(C#N)N1 + [H] (hydrogen atom) | 412
- N-H: CC(=O)OC1CCCC(C#N)[N]1 + [H] (hydrogen atom) | 414
- C-O: C[C]=O (acetyl radical) + N#CC1CCCC([O])N1 | 419
- C-H: CC(=O)OC1[CH]CCC(C#N)N1 + [H] (hydrogen atom) | 422
- C-H: CC(=O)OC1CC[CH]C(C#N)N1 + [H] (hydrogen atom) | 426
- C-C: CC(=O)OC1CCC[CH]N1 + [C]#N | 461

## CC(=O)OC1CCCC(C(C)(C)C)N1

- C-C: CC(=O)OC1CCC[CH]N1 + C[C](C)C (tert-butyl radical) | 332
- C-C: C[C](C)C1CCCC(OC(C)=O)N1 + [CH3] (methyl radical) | 360
- C-O: CC([O])=O + CC(C)(C)C1CCC[CH]N1 | 375
- C-H: CC(=O)OC1CCC[C](C(C)(C)C)N1 + [H] (hydrogen atom) | 384
- C-C: [CH3] (methyl radical) + CC(C)(C)C1CCCC(O[C]=O)N1 | 385
- C-H: CC(=O)O[C]1CCCC(C(C)(C)C)N1 + [H] (hydrogen atom) | 402
- N-H: CC(=O)OC1CCCC(C(C)(C)C)[N]1 + [H] (hydrogen atom) | 407
- C-H: [CH2]C(=O)OC1CCCC(C(C)(C)C)N1 + [H] (hydrogen atom) | 412
- C-H: CC(=O)OC1C[CH]CC(C(C)(C)C)N1 + [H] (hydrogen atom) | 416
- C-H: CC(=O)OC1CC[CH]C(C(C)(C)C)N1 + [H] (hydrogen atom) | 417
- C-H: CC(=O)OC1[CH]CCC(C(C)(C)C)N1 + [H] (hydrogen atom) | 423
- C-H: [CH2]C(C)(C)C1CCCC(OC(C)=O)N1 + [H] (hydrogen atom) | 424
- C-O: C[C]=O (acetyl radical) + CC(C)(C)C1CCCC([O])N1 | 427

## CC(=O)OC1CCCC(C(C)=O)N1

- C-C: CC(=O)OC1CCC[CH]N1 + C[C]=O (acetyl radical) | 318
- C-C: CC(=O)OC1CCCC([C]=O)N1 + [CH3] (methyl radical) | 354
- C-O: CC([O])=O + CC(=O)C1CCC[CH]N1 | 369
- C-C: [CH3] (methyl radical) + CC(=O)C1CCCC(O[C]=O)N1 | 388
- C-H: [CH2]C(=O)C1CCCC(OC(C)=O)N1 + [H] (hydrogen atom) | 399
- C-H: CC(=O)O[C]1CCCC(C(C)=O)N1 + [H] (hydrogen atom) | 403
- N-H: CC(=O)OC1CCCC(C(C)=O)[N]1 + [H] (hydrogen atom) | 409
- C-H: [CH2]C(=O)OC1CCCC(C(C)=O)N1 + [H] (hydrogen atom) | 412
- C-H: CC(=O)OC1C[CH]CC(C(C)=O)N1 + [H] (hydrogen atom) | 417
- C-H: CC(=O)OC1CC[CH]C(C(C)=O)N1 + [H] (hydrogen atom) | 419
- C-O: C[C]=O (acetyl radical) + CC(=O)C1CCCC([O])N1 | 422
- C-H: CC(=O)OC1[CH]CCC(C(C)=O)N1 + [H] (hydrogen atom) | 422